**Computed enthalpies of homolysis (gas phase, 298.15 K, machine-learned potential, ±0.5 kcal/mol)**

N=C(CCCO)OCC(F)F:

bond: radicals formed | enthalpy of homolysis (kcal/mol)
C-O: N=C([O])CCCO + [CH2]C(F)F | 79.9
C-C: [CH2]C(=N)OCC(F)F + [CH2]CO | 84.9
C-C: [CH2]CC(=N)OCC(F)F + [CH2]O | 88.2
C-C: [CH2]OC(=N)CCCO + F[CH]F | 93.3
C-H: N=C([CH]CCO)OCC(F)F + [H] | 94.7
C-O: [CH2]CCC(=N)OCC(F)F + [OH] | 95.2
C-H: N=C(CC[CH]O)OCC(F)F + [H] | 95.4
C-C: N=[C]OCC(F)F + [CH2]CCO | 97.0
C-O: N=[C]CCCO + [O]CC(F)F | 99.0
N-H: [N]=C(CCCO)OCC(F)F + [H] | 99.7
C-H: N=C(CCCO)O[CH]C(F)F + [H] | 100.0
C-H: N=C(C[CH]CO)OCC(F)F + [H] | 100.6
C-H: N=C(CCCO)OC[C](F)F + [H] | 103.1
O-H: N=C(CCC[O])OCC(F)F + [H] | 105.8
C-F: N=C(CCCO)OC[CH]F + [F] | 119.6

N=C(CCCO)OCC1CCC1:

C-O: N=C([O])CCCO + [CH2]C1CCC1 | 78.2
C-C: [CH2]C(=N)OCC1CCC1 + [CH2]CO | 83.8
C-C: [CH2]CC(=N)OCC1CCC1 + [CH2]O | 87.2
C-C: [CH2]OC(=N)CCCO + [CH]1CCC1 | 89.4
C-H: N=C([CH]CCO)OCC1CCC1 + [H] | 91.7
C-H: N=C(CC[CH]O)OCC1CCC1 + [H] | 93.7
C-O: [CH2]CCC(=N)OCC1CCC1 + [OH] | 94.1
C-C: N=[C]OCC1CCC1 + [CH2]CCO | 94.2
C-O: N=[C]CCCO + [O]CC1CCC1 | 96.7
C-H: N=C(CCCO)O[CH]C1CCC1 + [H] | 97.0
N-H: [N]=C(CCCO)OCC1CCC1 + [H] | 97.0
C-H: N=C(CCCO)OC[C]1CCC1 + [H] | 97.8
C-H: N=C(C[CH]CO)OCC1CCC1 + [H] | 98.6
C-H: N=C(CCCO)OCC1C[CH]C1 + [H] | 99.5
C-H: N=C(CCCO)OCC1[CH]CC1 + [H] | 100.3
O-H: N=C(CCC[O])OCC1CCC1 + [H] | 104.5

N=C(CCCl)OCCc1ccccc1:

C-C: [CH2]OC(=N)CCCl + [CH2]c1ccccc1 | 79.0
C-O: N=C([O])CCCl + [CH2]Cc1ccccc1 | 82.4
C-C: [CH2]C(=N)OCCc1ccccc1 + [CH2]Cl | 83.5
C-Cl: [CH2]CC(=N)OCCc1ccccc1 + [Cl] | 85.8
C-H: N=C(CCCl)OC[CH]c1ccccc1 + [H] | 90.5
C-H: N=C([CH]CCl)OCCc1ccccc1 + [H] | 93.9
C-C: N=[C]OCCc1ccccc1 + [CH2]CCl | 94.5
C-H: N=C(C[CH]Cl)OCCc1ccccc1 + [H] | 98.1
C-H: N=C(CCCl)O[CH]Cc1ccccc1 + [H] | 98.9
N-H: [N]=C(CCCl)OCCc1ccccc1 + [H] | 98.9
C-O: N=[C]CCCl + [O]CCc1ccccc1 | 100.0
C-C: [CH2]COC(=N)CCCl + [c]1ccccc1 | 104.7
C-H: N=C(CCCl)OCCc1c[c]ccc1 + [H] | 112.6
C-H: N=C(CCCl)OCCc1cc[c]cc1 + [H] | 112.8
C-H: N=C(CCCl)OCCc1[c]cccc1 + [H] | 113.1

N=C(CCN)OCc1ccc(C(F)(F)F)cc1:

C-O: N=C([O])CCN + [CH2]c1ccc(C(F)(F)F)cc1 | 67.6
C-C: [CH2]C(=N)OCc1ccc(C(F)(F)F)cc1 + [CH2]N | 77.2
C-H: N=C(CCN)O[CH]c1ccc(C(F)(F)F)cc1 + [H] | 84.7
C-N: [CH2]CC(=N)OCc1ccc(C(F)(F)F)cc1 + [NH2] | 86.3
C-H: N=C(C[CH]N)OCc1ccc(C(F)(F)F)cc1 + [H] | 92.1
C-H: N=C([CH]CN)OCc1ccc(C(F)(F)F)cc1 + [H] | 94.0
C-C: N=[C]OCc1ccc(C(F)(F)F)cc1 + [CH2]CN | 95.7
C-O: N=[C]CCN + [O]Cc1ccc(C(F)(F)F)cc1 | 97.6
N-H: [N]=C(CCN)OCc1ccc(C(F)(F)F)cc1 + [H] | 98.8
N-H: [NH]CCC(=N)OCc1ccc(C(F)(F)F)cc1 + [H] | 100.2
C-C: [CH2]OC(=N)CCN + FC(F)(F)c1cc[c]cc1 | 102.2
C-C: N=C(CCN)OCc1cc[c]cc1 + F[C](F)F | 110.0
C-H: N=C(CCN)OCc1[c]cc(C(F)(F)F)cc1 + [H] | 113.3
C-H: N=C(CCN)OCc1c[c]c(C(F)(F)F)cc1 + [H] | 113.9
C-F: N=C(CCN)OCc1ccc([C](F)F)cc1 + [F] | 119.9

N=C(CCl)OCN:

C-Cl: [CH2]C(=N)OCN + [Cl] | 77.2
C-O: N=C([O])CCl + [CH2]N | 82.2
C-C: N=[C]OCN + [CH2]Cl | 90.7
C-H: N=C([CH]Cl)OCN + [H] | 91.8
C-N: [CH2]OC(=N)CCl + [NH2] | 92.5
C-H: N=C(CCl)O[CH]N + [H] | 99.0
C-O: N=[C]CCl + NC[O] | 101.6
N-H: [N]=C(CCl)OCN + [H] | 101.8
N-H: [NH]COC(=N)CCl + [H] | 105.1

N=C(CF)OCOC(F)(F)F:

C-O: N=C([O])CF + [CH2]OC(F)(F)F | 80.3
C-H: N=C([CH]F)OCOC(F)(F)F + [H] | 89.9
C-C: N=[C]OCOC(F)(F)F + [CH2]F | 91.8
C-O: N=[C]CF + [O]COC(F)(F)F | 92.1
C-O: [CH2]OC(=N)CF + [O]C(F)(F)F | 94.5
C-O: N=C(CF)OC[O] + F[C](F)F | 96.0
C-H: N=C(CF)O[CH]OC(F)(F)F + [H] | 96.6
N-H: [N]=C(CF)OCOC(F)(F)F + [H] | 98.0
C-F: [CH2]C(=N)OCOC(F)(F)F + [F] | 100.7
C-F: N=C(CF)OCO[C](F)F + [F] | 123.2